# Geometry, calculated (isolated molecules, Å, at the energy minimum)

25
C11H12O2
O 0.01 1.22 3.86
H 0.20 -1.59 1.09
C -0.36 -1.14 -3.36
H 2.06 2.39 2.86
C -0.11 0.55 2.69
H -3.31 -0.40 -1.88
C -1.71 -0.83 -3.24
C 0.43 -1.25 -2.22
H -2.33 -0.74 -4.12
H 1.48 -1.50 -2.32
C 1.24 0.23 0.66
C -0.11 -1.06 -0.96
C 0.75 -1.14 0.28
C 1.51 2.35 1.92
H 1.97 0.65 -0.03
C -1.47 -0.74 -0.84
H -0.69 0.87 4.43
H 2.19 2.58 1.10
H 0.75 3.13 1.96
C -2.26 -0.63 -1.98
O -0.96 -0.30 2.54
H -1.89 -0.59 0.14
H 1.62 -1.76 0.06
C 0.90 1.00 1.70
H 0.07 -1.29 -4.34
SMILES: C/C(=C/Cc1ccccc1)C(=O)O

25
C11H12O2
H -4.00 1.31 1.94
H -0.31 2.17 -0.76
C 1.73 -1.35 -2.58
H -3.35 -0.57 3.41
C -0.86 0.78 0.77
H 0.81 -2.29 -3.89
O 0.58 -1.63 -3.23
C -0.51 -0.29 1.60
H -2.41 2.17 0.26
C -2.66 -0.19 2.68
C -3.02 0.86 1.85
H -0.41 -0.06 -1.89
H 2.75 0.59 0.07
C -1.40 -0.77 2.55
C 0.13 1.30 -0.26
O 2.77 -1.90 -2.88
H 0.47 -0.74 1.49
C -2.12 1.35 0.90
C 2.89 -0.07 -0.78
C 0.43 0.25 -1.29
H 3.63 0.37 -1.45
C 1.61 -0.33 -1.51
H 3.32 -1.00 -0.42
H 1.03 1.63 0.24
H -1.11 -1.59 3.18
SMILES: C/C(=C\Cc1ccccc1)C(=O)O

13
C3H6BBrO2
H -1.13 -1.94 -2.12
H -1.12 0.61 -1.28
C 0.83 0.24 0.09
O 0.66 2.60 0.49
C -0.55 -1.69 -1.24
B -0.37 -0.20 -0.84
H 0.24 -2.40 -1.05
Br -1.79 -1.82 0.30
C 0.53 1.47 0.88
H 1.64 0.49 -0.60
O 0.05 1.18 2.11
H -0.14 2.03 2.52
H 1.16 -0.57 0.74
SMILES: O=C(O)CBCBr

26
C10H14O2
C -4.20 0.79 2.75
H 1.36 -0.77 0.90
O -0.62 0.32 1.88
H 0.65 0.43 -1.82
C 1.24 -0.15 -1.13
C -3.04 0.19 2.10
C 2.45 -0.84 -1.67
C 3.43 0.19 -2.21
O -1.10 1.19 -0.14
C 0.83 -0.21 0.14
H 1.36 -2.59 -2.38
C -5.13 1.32 3.31
H -2.91 -0.83 2.44
H -1.85 1.99 1.99
H 3.76 0.88 -1.44
H 2.98 0.77 -3.02
H 2.92 -1.39 -0.85
H -3.19 0.17 1.02
H 2.92 -2.33 -3.17
H 1.54 -1.31 -3.58
H -1.61 1.04 3.48
C -1.78 0.99 2.41
H -5.96 1.77 3.80
C 2.04 -1.83 -2.76
C -0.39 0.52 0.57
H 4.32 -0.31 -2.62
SMILES: C#CCCOC(=O)/C=C/C(C)C

23
C10H8F3NO
C 1.34 2.60 1.04
H 2.36 -0.04 2.89
F -0.77 -2.69 -2.36
C 0.52 0.54 0.09
C -1.46 0.50 -1.59
H 0.13 2.48 -0.74
C 0.62 1.93 0.06
N -2.28 -0.54 -1.21
F -0.00 -3.26 -0.42
C -0.23 -0.20 -0.98
C 1.97 1.90 2.06
C 1.88 0.51 2.10
C -1.03 -2.68 -1.05
H -3.28 -0.65 -1.24
H 2.53 2.43 2.81
H 1.41 3.68 1.00
F -2.11 -3.44 -0.85
H 1.09 -1.25 1.15
O -1.67 1.53 -2.16
C 1.16 -0.16 1.12
H 0.44 -0.57 -1.75
H -1.38 -1.35 0.56
C -1.25 -1.28 -0.52
SMILES: O=C1N[C@@H](C(F)(F)F)[C@@H]1c1ccccc1

20
C6H10BrNO2
O 1.56 -1.79 0.55
C -1.34 1.97 -1.63
H -1.89 -0.76 1.11
H 3.23 -0.64 2.11
O 0.06 -0.34 1.40
H -0.62 -0.43 -2.73
H 0.12 -1.65 -1.67
H -2.21 1.28 0.15
Br -2.17 3.66 -1.53
H 0.77 -0.00 -1.71
H -0.71 1.85 -2.49
C -0.15 -0.60 -1.76
H -0.76 -1.95 0.39
C -0.97 -0.90 0.54
C 1.29 -0.88 1.29
N -1.09 -0.25 -0.72
H 1.90 -0.28 3.24
C -1.57 1.05 -0.70
C 2.25 -0.19 2.21
H 2.29 0.87 1.96
SMILES: CC(=O)OCN(C)/C=C/Br